Distorted molecules: computed positions (Å) and forces (eV/Å, ±0.009); atoms in the order of the SMILES, hydrogens last

OC/N=C/C=C\Cc1ccccc1

Energy above the relaxed shape: 1.906 eV

26
positions, forces
O 0.987 4.998 0.152 0.006 -0.002 0.005
C -0.153 4.347 -0.347 -0.036 0.015 0.017
N 0.234 3.292 -1.256 0.053 0.001 -0.058
C -0.232 2.128 -1.024 -0.057 -0.004 0.133
C 0.113 1.006 -1.886 -0.311 0.007 0.422
C -0.302 -0.259 -1.723 1.973 -0.765 -2.625
C -1.058 -1.035 -0.815 -3.537 6.547 5.173
C -0.438 -1.721 0.285 1.190 -2.190 -0.057
C -0.813 -3.054 0.428 0.193 -0.446 0.594
C -0.116 -3.900 1.288 -0.195 0.038 0.112
C 0.964 -3.416 2.014 0.056 -0.056 0.020
C 1.348 -2.086 1.875 -0.171 0.052 0.031
C 0.653 -1.247 1.013 0.023 0.210 -0.032
H 1.559 5.172 -0.599 0.004 0.005 -0.008
H -0.790 5.042 -0.903 0.006 -0.007 -0.001
H -0.700 3.978 0.525 0.003 -0.004 -0.009
H -0.890 1.947 -0.169 0.000 -0.040 -0.019
H 0.772 1.251 -2.708 -0.068 -0.080 -0.018
H 0.062 -1.001 -2.426 0.649 0.442 -0.842
H -1.639 0.016 -0.065 1.072 -2.336 -1.596
H -2.013 -1.346 -1.101 -0.961 -1.347 -1.087
H -1.657 -3.434 -0.133 0.077 -0.016 -0.077
H -0.418 -4.932 1.388 0.004 -0.024 0.007
H 1.508 -4.071 2.681 0.002 0.002 -0.025
H 2.189 -1.702 2.436 -0.008 0.011 -0.006
H 0.963 -0.216 0.899 0.036 -0.011 -0.055

S=C(Br)Cc1ccc(Cl)cc1

Energy above the relaxed shape: 0.203 eV

17
positions, forces
S -1.705 2.684 -2.066 -0.501 0.681 0.015
C -0.680 1.480 -2.146 1.052 -0.492 0.661
Br -0.956 -0.006 -3.280 -0.020 -0.338 -0.281
C 0.584 1.313 -1.274 -0.603 1.850 -0.435
C 0.354 0.314 -0.206 -0.672 0.192 1.092
C 0.851 -0.963 -0.279 0.870 -1.354 -0.784
C 0.611 -1.912 0.731 0.122 0.442 -0.442
C -0.123 -1.551 1.836 -0.707 1.191 0.761
Cl -0.417 -2.668 3.126 0.089 -0.189 -0.083
C -0.648 -0.242 1.994 1.072 -0.339 -2.494
C -0.418 0.663 0.917 -0.004 -0.798 1.492
H 0.791 2.346 -0.860 -0.133 -1.229 -0.342
H 1.401 1.012 -1.909 0.302 -0.080 -0.225
H 1.464 -1.276 -1.166 -0.683 0.370 0.964
H 1.003 -2.907 0.654 0.115 -0.243 -0.052
H -1.219 0.027 2.851 -0.223 0.147 0.414
H -0.792 1.665 1.051 -0.077 0.188 -0.264